# Calculated isomers (isolated molecules, 298.15 K, ±1.2 kJ/mol)

## C11H19N7O2

{"isomer": "O=C(Nc1nnno1)N[C@@H]1CNCC[C@@H]2CCCN[C@@H]21", "delta_h_relative_to_the_lowest_isomer_listed_kj_per_mol": 6}
{"isomer": "O=C(Nc1nnno1)N[C@@H]1CNCC[C@H]2CCCN[C@H]21", "delta_h_relative_to_the_lowest_isomer_listed_kj_per_mol": 13}
{"isomer": "O=C(Nc1nnno1)N[C@@H]1CNCC[C@H]2CCCN[C@@H]21", "delta_h_relative_to_the_lowest_isomer_listed_kj_per_mol": 14}
{"isomer": "O=C(Nc1nnno1)N[C@@H]1CNCC[C@@H]2CCCN[C@H]21", "delta_h_relative_to_the_lowest_isomer_listed_kj_per_mol": 0}

## C15H16FNO2

{"isomer": "O=C[C@@H]1NCCC[C@@]1(F)C#COCc1ccccc1", "delta_h_relative_to_the_lowest_isomer_listed_kj_per_mol": 6}
{"isomer": "O=C[C@@H]1NCCC[C@]1(F)C#COCc1ccccc1", "delta_h_relative_to_the_lowest_isomer_listed_kj_per_mol": 0}